Calculated tautomers (gas phase, 298.15 K, ±0.6 kcal/mol)

tautomer A	tautomer B	ΔH (A to B) (kcal/mol)	ΔG (A to B) (kcal/mol)
NCCOC(O)=CCc1ccccc1	NCCOC(=O)CCc1ccccc1	-27.0	-26.5